## Calculated tautomers (isolated molecules, 298.15 K, ±1.4 kJ/mol)

| tautomer A | tautomer B | ΔH (A to B) (kJ/mol) | ΔG (A to B) (kJ/mol) | B at equilibrium (%) |
| --- | --- | --- | --- | --- |
| CC(=NO)C(F)(F)F | CC(N=O)C(F)(F)F | 64 | 64 | <1 |
| CC(=NO)C(F)F | CC(N=O)C(F)F | 73 | 75 | <1 |
| CC(=NO)C(N)=O | CC(N=O)C(N)=O | 82 | 83 | <1 |
| CC(=NO)C(=N)O | CC(N=O)C(N)=O | 34 | 31 | <1 |
| CC(N=O)=C(N)O | CC(N=O)C(N)=O | -17 | -17 | >99 |
| CC(N=O)C(=N)O | CC(N=O)C(N)=O | -53 | -54 | >99 |
| CC(=NO)C1CCC1 | CC(N=O)C1CCC1 | 71 | 70 | <1 |
| CC(=NO)C1CO1 | CC(N=O)C1CO1 | 74 | 72 | <1 |
| CC(=NO)OC(F)(F)F | CC(N=O)OC(F)(F)F | 68 | 70 | <1 |
| CC(=NO)S(C)(=O)=O | CC(N=O)S(C)(=O)=O | 66 | 68 | <1 |
| CC(=NO)S(C)=O | CC(N=O)S(C)=O | 68 | 67 | <1 |
| CC(=NO)[Si](C)(C)C | CC(N=O)[Si](C)(C)C | 63 | 64 | <1 |
| CC(=NO)c1cccs1 | CC(N=O)c1cccs1 | 84 | 80 | <1 |
| C=C(O)NO | CC(O)N=O | 4 | 3 | 20 |
| CC(=O)NO | CC(O)N=O | 104 | 104 | <1 |
| CC(O)=NO | CC(O)N=O | 99 | 99 | <1 |
| CC([SiH3])=NO | CC([SiH3])N=O | 66 | 65 | <1 |